## Tautomeric equilibria, calculated (isolated molecules, 298.15 K, ±1.8 kJ/mol)

| tautomer A | tautomer B | ΔH (A to B) (kJ/mol) | ΔG (A to B) (kJ/mol) | B at equilibrium (%) |
| --- | --- | --- | --- | --- |
| CSC1CCC([N+](=O)[O-])C1 | CSC1CCC(=[N+]([O-])O)C1 | 42 | 41 | <1 |
| [N-]=[N+]=NCC(=O)OCF | [N-]=[N+]=NC=C(O)OCF | 87 | 86 | <1 |